Geometry and vibrations (calculated, gas phase, Å, at the energy minimum)

C[C@H]([C@H]1[C@@H](F)[C@]1(S)[Si](C)(C)C)[C@]1(Cl)CCCCCN1, C14H27ClFNSSi:

Vibrational wavenumbers, cm⁻¹: 18, 33, 41, 78, 90, 105, 120, 129, 143, 152, 159, 171, 174, 177, 184, 192, 197, 211, 224, 236, 257, 259, 271, 275, 294, 324, 331, 338, 370, 386, 420, 462, 506, 522, 543, 570, 596, 635, 678, 689, 695, 703, 708, 751, 759, 764, 791, 831, 838, 847, 862, 865, 866, 886, 906, 938, 954, 979, 992, 1004, 1022, 1059, 1066, 1076, 1107, 1113, 1136, 1146, 1158, 1176, 1187, 1206, 1245, 1256, 1260, 1281, 1288, 1290, 1292, 1296, 1314, 1322, 1366, 1374, 1375, 1386, 1395, 1404, 1409, 1419, 1434, 1456, 1459, 1461, 1468, 1472, 1477, 1479, 1487, 1498, 1507, 1511, 1514, 1519, 1536, 2698, 3005, 3024, 3025, 3027, 3029, 3035, 3039, 3046, 3052, 3063, 3084, 3090, 3092, 3103, 3103, 3106, 3108, 3109, 3110, 3113, 3115, 3122, 3142, 3145, 3166, 3571
Zero-point energy: 1026.0 kJ/mol
Entropy at 298.15 K (vibrations below 60 cm^-1 counted as 60): 668.6 J/(mol K)
Rotational constants (GHz): 0.393, 0.219, 0.180

46
C[C@H]([C@H]1[C@@H](F)[C@]1(S)[Si](C)(C)C)[C@]1(Cl)CCCCCN1 C14H27ClFNSSi
H -0.39 2.42 1.50
H -1.16 -3.54 2.72
C -0.28 1.23 -1.59
H 1.66 -3.07 2.18
H -2.51 0.40 0.71
H 1.48 -0.88 -2.09
H 3.55 0.35 -0.21
C 1.01 0.80 -0.86
H -1.97 -2.08 2.19
H -0.36 -2.04 -1.19
C -1.01 -2.62 2.16
S -0.89 0.29 -2.99
C 1.48 -2.01 2.37
C -0.68 -2.99 0.71
H -1.76 -0.44 -2.29
H -1.59 -3.37 0.24
C -0.76 3.12 0.75
C 1.76 -0.49 -1.11
F 1.65 1.63 -3.06
Si -1.58 2.24 -0.68
H 0.04 -3.81 0.69
H -3.67 1.70 0.49
H 3.51 0.42 -1.96
C 1.05 1.90 -1.86
N 1.82 -1.19 1.20
H 0.00 -1.93 3.92
H -3.41 0.55 -0.81
H 2.81 -1.02 1.17
H -2.75 2.98 -2.73
H 0.08 3.74 0.43
C -2.91 1.11 -0.02
H -3.07 4.08 -1.38
H -1.48 3.78 1.24
H 2.17 -1.70 3.15
H 1.07 1.12 0.18
H -0.67 -0.91 0.12
H 3.84 -1.12 -1.16
H 1.22 2.93 -1.57
H -0.15 -0.70 2.69
H -1.53 4.15 -2.25
C 1.35 -1.55 -0.07
C -2.30 3.48 -1.87
C 0.05 -1.76 2.85
Cl 2.17 -3.16 -0.66
C 3.26 -0.20 -1.11
C -0.15 -1.84 -0.14

Nc1ccc2cnncc2c1, C8H7N3:

Vibrational wavenumbers, cm⁻¹: 116, 171, 274, 277, 320, 397, 416, 454, 471, 530, 533, 575, 667, 674, 738, 790, 816, 832, 860, 925, 929, 958, 960, 980, 981, 1111, 1166, 1202, 1251, 1284, 1311, 1330, 1363, 1427, 1456, 1468, 1538, 1613, 1629, 1662, 1681, 3160, 3162, 3173, 3174, 3194, 3579, 3686
Zero-point energy: 366.4 kJ/mol
Entropy at 298.15 K (vibrations below 60 cm^-1 counted as 60): 369.6 J/(mol K)
Rotational constants (GHz): 2.981, 0.831, 0.650

18
Nc1ccc2cnncc2c1 C8H7N3
C -1.01 -0.64 -0.15
H -2.75 -1.93 -0.33
C 1.67 0.09 0.25
C 1.27 -1.27 0.28
H -0.33 -2.68 0.12
N -3.30 0.00 -0.59
H 1.00 2.11 -0.02
C -1.67 1.63 -0.45
C -0.04 -1.63 0.09
C 0.72 1.07 0.02
C -2.39 -0.91 -0.36
H -1.44 2.69 -0.50
H 3.21 1.34 0.68
H 3.55 -0.27 0.91
H 2.02 -2.03 0.46
C -0.62 0.70 -0.19
N 3.01 0.40 0.40
N -2.92 1.32 -0.64